## Reaction thermochemistry (calculated, gas phase, 298.15 K, ±2 to 5 kJ/mol)

| reaction | type | heat of reaction (kJ/mol) | ΔG (kJ/mol) |
| --- | --- | --- | --- |
| CC1CCCCC1N + 2 O (water) = CC1CCCCC1[N+](=O)[O-] + 3 [H][H] (hydrogen) | reverse of the reduction of the nitro group with hydrogen | 424.0 | 409.4 |
| CC1CCCC(Cl)C1[N+](=O)[O-] + Cl (hydrogen chloride) = CC1CCCCC1[N+](=O)[O-] + ClCl (chlorine) | reverse of the chlorination of a saturated carbon | 124.7 | 121.9 |
| CC1CCC(Cl)CC1[N+](=O)[O-] + Cl (hydrogen chloride) = CC1CCCCC1[N+](=O)[O-] + ClCl (chlorine) | reverse of the chlorination of a saturated carbon | 129.7 | 126.8 |
| COC(Cl)[SiH2]C1CO1 + Cl (hydrogen chloride) = COC[SiH2]C1CO1 + ClCl (chlorine) | reverse of the chlorination of a saturated carbon | 136.5 | 134.2 |
| COC[SiH2]C(O)CO = COC[SiH2]C1CO1 + O (water) | reverse of the opening of the epoxide with water | 92.0 | 43.4 |
| COC[SiH2]C1OC1Cl + Cl (hydrogen chloride) = COC[SiH2]C1CO1 + ClCl (chlorine) | reverse of the chlorination of a saturated carbon | 131.2 | 129.0 |
| COc1cc2cccc(C(N)=O)c2[nH]1 = COc1cc2cccc(C#N)c2[nH]1 + O (water) | reverse of the addition of water to the C≡N bond | 86.4 | 37.6 |
| N#Cc1cccc2cc(OCCl)[nH]c12 + Cl (hydrogen chloride) = COc1cc2cccc(C#N)c2[nH]1 + ClCl (chlorine) | reverse of the chlorination of a saturated carbon | 119.2 | 115.8 |
| COc1[nH]c2c(C#N)cccc2c1Cl + Cl (hydrogen chloride) = COc1cc2cccc(C#N)c2[nH]1 + ClCl (chlorine) | reverse of the chlorination of the aromatic ring | 99.6 | 98.5 |
| COc1cc2ccc(Cl)c(C#N)c2[nH]1 + Cl (hydrogen chloride) = COc1cc2cccc(C#N)c2[nH]1 + ClCl (chlorine) | reverse of the chlorination of the aromatic ring | 114.8 | 112.8 |
| COc1[nH]c2c(C#N)cccc2c1[N+](=O)[O-] + O (water) = COc1cc2cccc(C#N)c2[nH]1 + O[N+](=O)[O-] (nitric acid) | reverse of the nitration of the aromatic ring with nitric acid | 108.5 | 102.4 |
| COc1cc2cc([N+](=O)[O-])cc(C#N)c2[nH]1 + O (water) = COc1cc2cccc(C#N)c2[nH]1 + O[N+](=O)[O-] (nitric acid) | reverse of the nitration of the aromatic ring with nitric acid | 126.9 | 120.9 |
| CS(=O)(=O)c1cc(O)nc([N+](=O)[O-])c1 + O (water) = CS(=O)(=O)c1ccnc(O)c1 + O[N+](=O)[O-] (nitric acid) | reverse of the nitration of the aromatic ring with nitric acid | 109.7 | 103.8 |
| CS(=O)(=O)c1cc(O)nc(Cl)c1 + Cl (hydrogen chloride) = CS(=O)(=O)c1ccnc(O)c1 + ClCl (chlorine) | reverse of the chlorination of the aromatic ring | 123.0 | 120.6 |
| CS(=O)(=O)c1cc(O)ncc1[N+](=O)[O-] + O (water) = CS(=O)(=O)c1ccnc(O)c1 + O[N+](=O)[O-] (nitric acid) | reverse of the nitration of the aromatic ring with nitric acid | 90.9 | 83.7 |
| O=S(=O)(CCl)c1ccnc(O)c1 + Cl (hydrogen chloride) = CS(=O)(=O)c1ccnc(O)c1 + ClCl (chlorine) | reverse of the chlorination of a saturated carbon | 94.7 | 92.0 |
| CS(=O)(=O)c1cc(O)ncc1Cl + Cl (hydrogen chloride) = CS(=O)(=O)c1ccnc(O)c1 + ClCl (chlorine) | reverse of the chlorination of the aromatic ring | 102.7 | 99.6 |
| COc1cccc2c(C(F)F)c3cnncc3c(Cl)c12 + Cl (hydrogen chloride) = COc1cccc2c(C(F)F)c3cnncc3cc12 + ClCl (chlorine) | reverse of the chlorination of the aromatic ring | 82.2 | 79.0 |
| COc1cccc2c(C(F)F)c3cnnc([N+](=O)[O-])c3cc12 + O (water) = COc1cccc2c(C(F)F)c3cnncc3cc12 + O[N+](=O)[O-] (nitric acid) | reverse of the nitration of the aromatic ring with nitric acid | 100.6 | 95.0 |
| FC(F)c1c2cnncc2cc2c(OCCl)cccc12 + Cl (hydrogen chloride) = COc1cccc2c(C(F)F)c3cnncc3cc12 + ClCl (chlorine) | reverse of the chlorination of a saturated carbon | 120.0 | 116.3 |
| COc1cccc2c(C(F)F)c3cnnc(Cl)c3cc12 + Cl (hydrogen chloride) = COc1cccc2c(C(F)F)c3cnncc3cc12 + ClCl (chlorine) | reverse of the chlorination of the aromatic ring | 124.4 | 121.2 |
| COc1cc([N+](=O)[O-])cc2c(C(F)F)c3cnncc3cc12 + O (water) = COc1cccc2c(C(F)F)c3cnncc3cc12 + O[N+](=O)[O-] (nitric acid) | reverse of the nitration of the aromatic ring with nitric acid | 121.6 | 114.7 |
| COc1cccc2c(C)c3cnncc3cc12 + FCF = COc1cccc2c(C(F)F)c3cnncc3cc12 + C (methane) | reverse of the exchange of groups with methane | -10.0 | -1.2 |
| COc1cccc2c(C(F)(F)Cl)c3cnncc3cc12 + Cl (hydrogen chloride) = COc1cccc2c(C(F)F)c3cnncc3cc12 + ClCl (chlorine) | reverse of the chlorination of a saturated carbon | 110.5 | 105.2 |
| C=CC1C(O)CCCC1CC = C=CC1C=CCCC1CC + O (water) | reverse of the addition of water to the C=C bond | 49.2 | -1.7 |
| CCC1CCC=CC1CCBr = C=CC1C=CCCC1CC + Br (hydrogen bromide) | reverse of the addition of hydrogen bromide to the C=C bond | 68.3 | 18.7 |
| C=CC1CCCCC1CC = C=CC1C=CCCC1CC + [H][H] (hydrogen) | reverse of the hydrogenation of the C=C bond | 118.6 | 80.4 |
| CCC1CCC=CC1C1CC=CCC1 = C=CC1C=CCCC1CC + C=CC=C (1,3-butadiene) | reverse of the Diels-Alder reaction with 1,3-butadiene | 157.1 | 92.5 |
| CCC1CCC=CC1CCCl = C=CC1C=CCCC1CC + Cl (hydrogen chloride) | reverse of the addition of hydrogen chloride to the C=C bond | 57.6 | 11.9 |
| CCC1CCC=CC1C(C)Br = C=CC1C=CCCC1CC + Br (hydrogen bromide) | reverse of the addition of hydrogen bromide to the C=C bond | 76.4 | 29.9 |
| CCC1CCC=CC1C(C)O = C=CC1C=CCCC1CC + O (water) | reverse of the addition of water to the C=C bond | 46.5 | -4.5 |
| C=CC1C=CC(Cl)CC1CC + Cl (hydrogen chloride) = C=CC1C=CCCC1CC + ClCl (chlorine) | reverse of the chlorination of a saturated carbon | 131.3 | 128.7 |
| Fc1ccc2c(OCCl)c[nH]c2c1 + Cl (hydrogen chloride) = COc1c[nH]c2cc(F)ccc12 + ClCl (chlorine) | reverse of the chlorination of a saturated carbon | 127.4 | 123.4 |
| COc1c([N+](=O)[O-])[nH]c2cc(F)ccc12 + O (water) = COc1c[nH]c2cc(F)ccc12 + O[N+](=O)[O-] (nitric acid) | reverse of the nitration of the aromatic ring with nitric acid | 114.2 | 108.0 |
| COc1c[nH]c2c(Cl)c(F)ccc12 + Cl (hydrogen chloride) = COc1c[nH]c2cc(F)ccc12 + ClCl (chlorine) | reverse of the chlorination of the aromatic ring | 116.3 | 113.8 |
| COc1c[nH]c2cc(F)c(Cl)cc12 + Cl (hydrogen chloride) = COc1c[nH]c2cc(F)ccc12 + ClCl (chlorine) | reverse of the chlorination of the aromatic ring | 110.7 | 108.8 |
| COc1c[nH]c2cc(F)cc([N+](=O)[O-])c12 + O (water) = COc1c[nH]c2cc(F)ccc12 + O[N+](=O)[O-] (nitric acid) | reverse of the nitration of the aromatic ring with nitric acid | 104.7 | 98.7 |
| N (ammonia) + O=C(O)c1ccnc(CO)n1 = NC(=O)c1ccnc(CO)n1 + O (water) | reverse of the hydrolysis of the C(=O)-N bond | -20.3 | -21.8 |
| NC(=O)c1ccnc(C=O)n1 + [H][H] (hydrogen) = NC(=O)c1ccnc(CO)n1 | reverse of the loss of hydrogen from the alcohol | -91.5 | -55.5 |
| CO (methanol) + Cc1nccc(C(N)=O)n1 = NC(=O)c1ccnc(CO)n1 + C (methane) | reverse of the exchange of groups with methane | -24.4 | -13.4 |
| NC(=O)c1nc(CO)ncc1Cl + Cl (hydrogen chloride) = NC(=O)c1ccnc(CO)n1 + ClCl (chlorine) | reverse of the chlorination of the aromatic ring | 90.8 | 88.8 |
| NC(=O)c1ccnc(C(O)Cl)n1 + Cl (hydrogen chloride) = NC(=O)c1ccnc(CO)n1 + ClCl (chlorine) | reverse of the chlorination of a saturated carbon | 133.9 | 129.7 |
| NC(=O)c1nc(CO)ncc1[N+](=O)[O-] + O (water) = NC(=O)c1ccnc(CO)n1 + O[N+](=O)[O-] (nitric acid) | reverse of the nitration of the aromatic ring with nitric acid | 73.4 | 67.9 |
| NC(=O)c1cc([N+](=O)[O-])nc(CO)n1 + O (water) = NC(=O)c1ccnc(CO)n1 + O[N+](=O)[O-] (nitric acid) | reverse of the nitration of the aromatic ring with nitric acid | 103.7 | 98.5 |
| C#Cc1csc(Cl)c1C(C)C + Cl (hydrogen chloride) = C#Cc1cscc1C(C)C + ClCl (chlorine) | reverse of the chlorination of the aromatic ring | 107.4 | 105.9 |
| C#Cc1csc([N+](=O)[O-])c1C(C)C + O (water) = C#Cc1cscc1C(C)C + O[N+](=O)[O-] (nitric acid) | reverse of the nitration of the aromatic ring with nitric acid | 101.7 | 96.1 |
| C#Cc1c(C(C)C)csc1Cl + Cl (hydrogen chloride) = C#Cc1cscc1C(C)C + ClCl (chlorine) | reverse of the chlorination of the aromatic ring | 106.3 | 104.7 |
| C#Cc1cscc1C(C)CCl + Cl (hydrogen chloride) = C#Cc1cscc1C(C)C + ClCl (chlorine) | reverse of the chlorination of a saturated carbon | 123.9 | 121.2 |
| C#Cc1cscc1C(C)(C)Cl + Cl (hydrogen chloride) = C#Cc1cscc1C(C)C + ClCl (chlorine) | reverse of the chlorination of a saturated carbon | 132.1 | 127.3 |
| C#Cc1cscc1CC + CC (ethane) = C#Cc1cscc1C(C)C + C (methane) | reverse of the exchange of groups with methane | -13.7 | -8.0 |
| C=Cc1cscc1C(C)C = C#Cc1cscc1C(C)C + [H][H] (hydrogen) | reverse of the hydrogenation of the C#C bond to C=C | 168.2 | 131.4 |
| C#Cc1c(C(C)C)csc1[N+](=O)[O-] + O (water) = C#Cc1cscc1C(C)C + O[N+](=O)[O-] (nitric acid) | reverse of the nitration of the aromatic ring with nitric acid | 100.2 | 95.6 |
| CC1CCCC(Br)N1 + NC=O (formamide) = NC(=O)C1CCCC(Br)N1 + C (methane) | reverse of the exchange of groups with methane | -28.8 | -18.5 |
| NC(=O)C1CCC(Cl)C(Br)N1 + Cl (hydrogen chloride) = NC(=O)C1CCCC(Br)N1 + ClCl (chlorine) | reverse of the chlorination of a saturated carbon | 124.5 | 121.9 |
| NC(=O)C1CCCC(N)N1 + Br (hydrogen bromide) = NC(=O)C1CCCC(Br)N1 + N (ammonia) | reverse of the exchange of bromine for amino | -24.0 | -26.4 |
| NC(=O)C1CCC=CN1 + Br (hydrogen bromide) = NC(=O)C1CCCC(Br)N1 | reverse of the loss of hydrogen bromide | -72.6 | -26.3 |
| NC(=O)C1CCCC(Cl)N1 + Br (hydrogen bromide) = NC(=O)C1CCCC(Br)N1 + Cl (hydrogen chloride) | reverse of the exchange of bromine for chlorine | -9.7 | -9.8 |
| NC(=O)C1CC(Cl)CC(Br)N1 + Cl (hydrogen chloride) = NC(=O)C1CCCC(Br)N1 + ClCl (chlorine) | reverse of the chlorination of a saturated carbon | 127.6 | 125.4 |
| N (ammonia) + O=C(O)C1CCCC(Br)N1 = NC(=O)C1CCCC(Br)N1 + O (water) | reverse of the hydrolysis of the C(=O)-N bond | -5.8 | -6.0 |
| CC(=O)NCC(=O)N(C)CS(C)=O + O (water) = CSCN(C)C(=O)CNC(C)=O + OO (hydrogen peroxide) | reverse of the oxidation of the sulfur atom with hydrogen peroxide | 216.1 | 207.1 |
| CNC(C)=O (N-methylacetamide) + CSCN(C)C(C)=O = CSCN(C)C(=O)CNC(C)=O + C (methane) | reverse of the exchange of groups with methane | -25.2 | -11.0 |
| CCNC(C)=O + CSCN(C)C=O = CSCN(C)C(=O)CNC(C)=O + C (methane) | reverse of the exchange of groups with methane | -32.9 | -22.5 |
| CSCN(CCl)C(=O)CNC(C)=O + Cl (hydrogen chloride) = CSCN(C)C(=O)CNC(C)=O + ClCl (chlorine) | reverse of the chlorination of a saturated carbon | 120.7 | 115.3 |
| CC(=O)NCC(=O)O + CNCSC = CSCN(C)C(=O)CNC(C)=O + O (water) | reverse of the hydrolysis of the C(=O)-N bond | -32.5 | -24.5 |
| CSCN(C)C(=O)CNC(=O)CCl + Cl (hydrogen chloride) = CSCN(C)C(=O)CNC(C)=O + ClCl (chlorine) | reverse of the chlorination of a saturated carbon | 110.4 | 105.3 |
| CC(=O)O (acetic acid) + CSCN(C)C(=O)CN = CSCN(C)C(=O)CNC(C)=O + O (water) | reverse of the hydrolysis of the C(=O)-N bond | -30.5 | -22.6 |
| Nc1cocc1C(F)(F)F + 2 O (water) = O=[N+]([O-])c1cocc1C(F)(F)F + 3 [H][H] (hydrogen) | reverse of the reduction of the nitro group with hydrogen | 476.3 | 464.3 |
| O=[N+]([O-])c1coc(Cl)c1C(F)(F)F + Cl (hydrogen chloride) = O=[N+]([O-])c1cocc1C(F)(F)F + ClCl (chlorine) | reverse of the chlorination of the aromatic ring | 95.9 | 93.2 |
| O=[N+]([O-])c1coc([N+](=O)[O-])c1C(F)(F)F + O (water) = O=[N+]([O-])c1cocc1C(F)(F)F + O[N+](=O)[O-] (nitric acid) | reverse of the nitration of the aromatic ring with nitric acid | 55.6 | 50.1 |
| Cc1cocc1[N+](=O)[O-] + FC(F)F (fluoroform) = O=[N+]([O-])c1cocc1C(F)(F)F + C (methane) | reverse of the exchange of groups with methane | 3.5 | 12.1 |
| O=[N+]([O-])c1c(C(F)(F)F)coc1Cl + Cl (hydrogen chloride) = O=[N+]([O-])c1cocc1C(F)(F)F + ClCl (chlorine) | reverse of the chlorination of the aromatic ring | 96.6 | 94.1 |
| O=[N+]([O-])c1occ(C(F)(F)F)c1[N+](=O)[O-] + O (water) = O=[N+]([O-])c1cocc1C(F)(F)F + O[N+](=O)[O-] (nitric acid) | reverse of the nitration of the aromatic ring with nitric acid | 55.9 | 52.0 |